Calculated conformers (gas phase, atoms numbered as in the SMILES, hydrogens last, ±0.4 kJ/mol)

C#CC[C@H]1C=C(COC)C1:

| conformer | shape | ΔE (kJ/mol) |
| --- | --- | --- |
| 1 | C2-C3-C4-C5 -50°; C5-C6-C7-O8 131°; C6-C7-O8-C9 -67° | 0.0 |
| 2 | C2-C3-C4-C5 69°; C5-C6-C7-O8 126°; C6-C7-O8-C9 -68° | 0.4 |
| 3 | C2-C3-C4-C5 69°; C5-C6-C7-O8 -126°; C6-C7-O8-C9 68° | 0.8 |
| 4 | C2-C3-C4-C5 -169°; C5-C6-C7-O8 130°; C6-C7-O8-C9 178° | 1.9 |
| 5 | C2-C3-C4-C5 70°; C5-C6-C7-O8 -127°; C6-C7-O8-C9 -177° | 2.4 |

C#CC[C@H]1C=C(S)C1:

| conformer | shape | ΔE (kJ/mol) |
| --- | --- | --- |
| 1 | C2-C3-C4-C5 -170°; C5-C6-S7-H14 0° | 0.0 |
| 2 | C2-C3-C4-C5 -168°; C5-C6-S7-H14 176° | 0.1 |
| 3 | C2-C3-C4-C5 -50°; C5-C6-S7-H14 0° | 1.9 |

C#CC[C@H]1C=C(SC)C1:

| conformer | shape | ΔE (kJ/mol) |
| --- | --- | --- |
| 1 | C2-C3-C4-C5 -170°; C5-C6-S7-C8 0° | 0.0 |
| 2 | C2-C3-C4-C5 70°; C5-C6-S7-C8 0° | 0.3 |
| 3 | C2-C3-C4-C5 -50°; C5-C6-S7-C8 1° | 1.9 |
| 4 | C2-C3-C4-C5 -169°; C5-C6-S7-C8 -180° | 7.7 |
| 5 | C2-C3-C4-C5 70°; C5-C6-S7-C8 -179° | 9.2 |

C#CC[C@H]1C=C(c2ccc(Cl)cc2)C1:

| conformer | shape | ΔE (kJ/mol) |
| --- | --- | --- |
| 1 | C2-C3-C4-C5 -170°; C5-C6-C7-C8 0° | 0.0 |
| 2 | C2-C3-C4-C5 -50°; C5-C6-C7-C8 0° | 1.5 |